## Bond lengths and angles (calculated, gas phase, atoms numbered as in the SMILES, hydrogens last)

### OCc1ccoc1

bond: length (Å)
O1-C2: 1.422
C2-C3: 1.490
C3:C4: 1.437
C4:C5: 1.353
C5:O6: 1.361
O6:C7: 1.358
C7:C3: 1.357

angle: value (degrees)
O1-C2-C3: 112.5
C2-C3-C4: 127.3
C2-C3-C7: 127.1
C4-C3-C7: 105.6
C3-C4-C5: 106.1
C4-C5-O6: 110.8
C5-O6-C7: 106.4
O6-C7-C3: 111.1

### O=CNCC1CCCCC1

bond: length (Å)
O1=C2: 1.215
C2-N3: 1.352
N3-C4: 1.451
C4-C5: 1.524
C5-C6: 1.526
C6-C7: 1.525
C7-C8: 1.525
C8-C9: 1.525
C9-C10: 1.525
C10-C5: 1.526

angle: value (degrees)
O1-C2-N3: 124.5
C2-N3-C4: 121.6
N3-C4-C5: 113.6
C4-C5-C6: 111.9
C4-C5-C10: 110.0
C6-C5-C10: 110.4
C5-C6-C7: 111.7
C6-C7-C8: 111.0
C7-C8-C9: 110.9
C8-C9-C10: 111.0
C9-C10-C5: 111.6

### Nc1ccc(-c2ccc(CCO)o2)cc1

bond: length (Å)
N1-C2: 1.395
C2:C3: 1.398
C3:C4: 1.384
C4:C5: 1.398
C5-C6: 1.454
C6:C7: 1.362
C7:C8: 1.431
C8:C9: 1.358
C9-C10: 1.484
C10-C11: 1.526
C11-O12: 1.415
C9:O13: 1.366
C5:C14: 1.396
C14:C15: 1.387
C15:C2: 1.395
O13:C6: 1.367

angle: value (degrees)
N1-C2-C3: 120.6
N1-C2-C15: 120.8
C3-C2-C15: 118.5
C2-C3-C4: 120.6
C3-C4-C5: 121.1
C4-C5-C6: 120.6
C4-C5-C14: 118.1
C6-C5-C14: 121.3
C5-C6-C7: 133.5
C5-C6-O13: 116.9
C7-C6-O13: 109.5
C6-C7-C8: 106.5
C7-C8-C9: 106.6
C8-C9-C10: 133.8

### COC(=O)n1cnc(OC(=O)[C@H]2N[C@@H](C=O)NC[C@H]2C#N)c1

bond: length (Å)
C1-O2: 1.437
O2-C3: 1.331
C3=O4: 1.197
C3-N5: 1.399
N5:C6: 1.372
C6:N7: 1.304
N7:C8: 1.369
C8-O9: 1.369
O9-C10: 1.349
C10=O11: 1.197
C10-C12: 1.514
C12-N13: 1.440
N13-C14: 1.442
C14-C15: 1.514
C15=O16: 1.204
C14-N17: 1.448
N17-C18: 1.456
C18-C19: 1.544
C19-C20: 1.466
C20#N21: 1.156
C8:C22: 1.361
C22:N5: 1.390
C19-C12: 1.538

angle: value (degrees)
C1-O2-C3: 113.8
O2-C3-O4: 126.5
O2-C3-N5: 110.1
O4-C3-N5: 123.4
C3-N5-C6: 128.5
C3-N5-C22: 124.1
C6-N5-C22: 107.5
N5-C6-N7: 111.6
C6-N7-C8: 104.8
N7-C8-O9: 115.4
N7-C8-C22: 112.7
O9-C8-C22: 131.8
C8-O9-C10: 119.8
O9-C10-O11: 125.4

### C=C(C)[C@H](C)Br

bond: length (Å)
C1=C2: 1.335
C2-C3: 1.499
C2-C4: 1.497
C4-C5: 1.515
C4-Br6: 1.977

angle: value (degrees)
C1-C2-C3: 122.6
C1-C2-C4: 119.4
C3-C2-C4: 118.0
C2-C4-C5: 114.7
C2-C4-Br6: 109.1
C5-C4-Br6: 108.3

### CN[C@H]1C[C@H](C(=O)OC)N[C@H]1N

bond: length (Å)
C1-N2: 1.455
N2-C3: 1.452
C3-C4: 1.522
C4-C5: 1.536
C5-C6: 1.505
C6=O7: 1.206
C6-O8: 1.339
O8-C9: 1.432
C5-N10: 1.458
N10-C11: 1.472
C11-N12: 1.452
C11-C3: 1.539

angle: value (degrees)
C1-N2-C3: 112.9
N2-C3-C4: 111.3
N2-C3-C11: 109.8
C4-C3-C11: 102.3
C3-C4-C5: 101.9
C4-C5-C6: 111.3
C4-C5-N10: 105.6
C6-C5-N10: 111.3
C5-C6-O7: 125.1
C5-C6-O8: 111.2
O7-C6-O8: 123.7
C6-O8-C9: 114.6
C5-N10-C11: 109.4
N10-C11-N12: 113.6